Calculated conformers (gas phase, atoms numbered as in the SMILES, hydrogens last, machine-learned potential, ±0.1 kcal/mol):

CC(=O)[C@@H]1CC[C@@H](O)[C@@H](Cl)C1

conformer: shape, ΔE (kcal/mol)
1: C1-C2-C4-C5 -84°; C6-C7-O8-H21 71°; C2 on C4 equatorial; O8 on C7 equatorial; Cl10 on C9 axial, 0.00
2: C1-C2-C4-C5 81°; C6-C7-O8-H21 71°; C2 on C4 equatorial; O8 on C7 equatorial; Cl10 on C9 axial, 1.89
3: C1-C2-C4-C5 -87°; C6-C7-O8-H21 -52°; C2 on C4 equatorial; O8 on C7 equatorial; Cl10 on C9 axial, 2.75
4: C1-C2-C4-C5 42°; C6-C7-O8-H21 -49°; C2 on C4 equatorial; O8 on C7 equatorial; Cl10 on C9 axial, 4.78
5: C1-C2-C4-C5 -71°; C6-C7-O8-H21 178°, 5.87

CC(=O)[C@@H]1CC[C@@H](O)[C@H](Cl)C1

1: C1-C2-C4-C5 -82°; C6-C7-O8-H21 176°; C2 on C4 equatorial; O8 on C7 equatorial; Cl10 on C9 equatorial, 0.00
2: C1-C2-C4-C5 -154°; C6-C7-O8-H21 177°; C2 on C4 equatorial; O8 on C7 equatorial; Cl10 on C9 equatorial, 0.13
3: C1-C2-C4-C5 82°; C6-C7-O8-H21 176°; C2 on C4 equatorial; O8 on C7 equatorial; Cl10 on C9 equatorial, 0.99
4: C1-C2-C4-C5 42°; C6-C7-O8-H21 176°; C2 on C4 equatorial; O8 on C7 equatorial; Cl10 on C9 equatorial, 1.04
5: C1-C2-C4-C5 -154°; C6-C7-O8-H21 -67°; C2 on C4 equatorial; O8 on C7 equatorial; Cl10 on C9 equatorial, 3.19

CC(=O)[C@@H]1CC[C@H](O)[C@H](Cl)C1

1: C1-C2-C4-C5 -58°; C6-C7-O8-H21 -174°; C2 on C4 equatorial; O8 on C7 axial; Cl10 on C9 equatorial, 0.00
2: C1-C2-C4-C5 44°; C6-C7-O8-H21 -177°; C2 on C4 equatorial; O8 on C7 axial; Cl10 on C9 equatorial, 0.43
3: C1-C2-C4-C5 179°; C6-C7-O8-H21 -67°; C2 on C4 axial; O8 on C7 equatorial; Cl10 on C9 axial, 1.24
4: C1-C2-C4-C5 -12°; C6-C7-O8-H21 -72°; C2 on C4 axial; O8 on C7 equatorial; Cl10 on C9 axial, 3.24
5: C1-C2-C4-C5 180°; C6-C7-O8-H21 69°; C2 on C4 equatorial; O8 on C7 axial; Cl10 on C9 equatorial, 3.32

C#C[C@@H]1c2c(nsc2C)S[C@@H](Cl)[C@H](S)[C@]1(F)C#C

1: C11-C13-S14-H26 -62°, 0.00
2: C11-C13-S14-H26 69°, 0.96
3: C11-C13-S14-H26 -62°, 1.32
4: C11-C13-S14-H26 -58°, 1.41
5: C11-C13-S14-H26 136°, 2.03